Calculated bond dissociation enthalpy by substituent (gas phase, 298.15 K, machine-learned potential, ±0.03 eV):

substituent: molecule, product, bond dissociation enthalpy (eV)
dimethylamino: COc1cccc(N(C)C)n1, COc1cc[c]c(N(C)C)n1 + [H], 4.902
benzyl: COc1cccc(Cc2ccccc2)n1, COc1cc[c]c(Cc2ccccc2)n1 + [H], 4.953
cyclopropyl: COc1cccc(C2CC2)n1, COc1cc[c]c(C2CC2)n1 + [H], 4.964
H: COc1ccccn1 (2-methoxypyridine), COc1cc[c]cn1 + [H], 4.970
methylthio: COc1cccc(SC)n1, COc1cc[c]c(SC)n1 + [H], 4.990
acetoxy: COc1cccc(OC(C)=O)n1, COc1cc[c]c(OC(C)=O)n1 + [H], 5.008
trifluoromethyl: COc1cccc(C(F)(F)F)n1, COc1cc[c]c(C(F)(F)F)n1 + [H], 5.023
formyl: COc1cccc(C=O)n1, COc1cc[c]c(C=O)n1 + [H], 5.046

cyano: N#CCOC(=O)c1cccc(C=O)c1, N#C[CH]OC(=O)c1cccc(C=O)c1 + [H], 3.945
methoxycarbonyl: COC(=O)COC(=O)c1cccc(C=O)c1, COC(=O)[CH]OC(=O)c1cccc(C=O)c1 + [H], 4.047
methylthio: CSCOC(=O)c1cccc(C=O)c1, CS[CH]OC(=O)c1cccc(C=O)c1 + [H], 4.093
nitro: O=Cc1cccc(C(=O)OC[N+](=O)[O-])c1, O=Cc1cccc(C(=O)O[CH][N+](=O)[O-])c1 + [H], 4.220
tert-butyl: CC(C)(C)COC(=O)c1cccc(C=O)c1, CC(C)(C)[CH]OC(=O)c1cccc(C=O)c1 + [H], 4.281
acetamido: CC(=O)NCOC(=O)c1cccc(C=O)c1, CC(=O)N[CH]OC(=O)c1cccc(C=O)c1 + [H], 4.292
H: COC(=O)c1cccc(C=O)c1, [CH2]OC(=O)c1cccc(C=O)c1 + [H], 4.310
methylsulfonyl: CS(=O)(=O)COC(=O)c1cccc(C=O)c1, CS(=O)(=O)[CH]OC(=O)c1cccc(C=O)c1 + [H], 4.378

methoxycarbonyl: COC(=O)C1CCN(C)CC1, COC(=O)C1[CH]CN(C)CC1 + [H], 4.240
tert-butyl: CN1CCC(C(C)(C)C)CC1, CN1C[CH]C(C(C)(C)C)CC1 + [H], 4.324
phenyl: CN1CCC(c2ccccc2)CC1, CN1C[CH]C(c2ccccc2)CC1 + [H], 4.347
aminomethyl: CN1CCC(CN)CC1, CN1C[CH]C(CN)CC1 + [H], 4.353
acetyl: CC(=O)C1CCN(C)CC1, CC(=O)C1[CH]CN(C)CC1 + [H], 4.358
benzyl: CN1CCC(Cc2ccccc2)CC1, CN1C[CH]C(Cc2ccccc2)CC1 + [H], 4.363
formyl: CN1CCC(C=O)CC1, CN1C[CH]C(C=O)CC1 + [H], 4.366
acetamido: CC(=O)NC1CCN(C)CC1, CC(=O)NC1[CH]CN(C)CC1 + [H], 4.370